Conformers (calculated, gas phase, atoms numbered as in the SMILES, hydrogens last, machine-learned potential, ±0.1 kcal/mol)

**O/N=C/c1cc2c(cn1)CNCC2**

{"conformer": "1", "shape": "H14-O1-N2-C3 180°; N2-C3-C4-C5 -1°", "relative_energy_kcal_per_mol": 0.00}
{"conformer": "2", "shape": "H14-O1-N2-C3 -180°; N2-C3-C4-C5 0°", "relative_energy_kcal_per_mol": 0.27}
{"conformer": "3", "shape": "H14-O1-N2-C3 180°; N2-C3-C4-C5 179°", "relative_energy_kcal_per_mol": 3.46}
{"conformer": "4", "shape": "H14-O1-N2-C3 180°; N2-C3-C4-C5 177°", "relative_energy_kcal_per_mol": 3.77}

**O/N=C\c1cc2c(cn1)CNCC2**

{"conformer": "1", "shape": "H14-O1-N2-C3 -1°; N2-C3-C4-C5 -179°; hydrogen bond O1-H···N9 1.75 Å", "relative_energy_kcal_per_mol": 0.00}
{"conformer": "2", "shape": "H14-O1-N2-C3 0°; N2-C3-C4-C5 -179°; hydrogen bond O1-H···N9 1.75 Å", "relative_energy_kcal_per_mol": 0.39}
{"conformer": "3", "shape": "H14-O1-N2-C3 -180°; N2-C3-C4-C5 0°", "relative_energy_kcal_per_mol": 1.38}
{"conformer": "4", "shape": "H14-O1-N2-C3 180°; N2-C3-C4-C5 1°", "relative_energy_kcal_per_mol": 1.64}

**CC(=O)N[C@@H]1NCO[C@H]1N(C)c1ccn[nH]1**

{"conformer": "1", "shape": "C1-C2-N4-C5 174°; C2-N4-C5-N6 177°; O8-C9-N10-C11 39°; C9-N10-C12-C13 124°; hydrogen bond N16-H···O3 2.01 Å", "relative_energy_kcal_per_mol": 0.00}
{"conformer": "2", "shape": "C1-C2-N4-C5 173°; C2-N4-C5-N6 -172°; O8-C9-N10-C11 -154°; C9-N10-C12-C13 -52°", "relative_energy_kcal_per_mol": 2.12}
{"conformer": "3", "shape": "C1-C2-N4-C5 173°; C2-N4-C5-N6 -169°; O8-C9-N10-C11 -172°; C9-N10-C12-C13 -143°; hydrogen bond N16-H···O8 2.04 Å", "relative_energy_kcal_per_mol": 2.48}
{"conformer": "4", "shape": "C1-C2-N4-C5 -175°; C2-N4-C5-N6 54°; O8-C9-N10-C11 -158°; C9-N10-C12-C13 129°; hydrogen bond N6-H···O3 2.22 Å; hydrogen bond N16-H···O8 2.26 Å", "relative_energy_kcal_per_mol": 2.64}
{"conformer": "5", "shape": "C1-C2-N4-C5 170°; C2-N4-C5-N6 164°; O8-C9-N10-C11 42°; C9-N10-C12-C13 119°; hydrogen bond N16-H···O3 1.99 Å", "relative_energy_kcal_per_mol": 3.85}

**C#C[C@@H]1CO[C@@H](C=O)C1**

{"conformer": "1", "shape": "O5-C6-C7-O8 155°", "relative_energy_kcal_per_mol": 0.00}
{"conformer": "2", "shape": "O5-C6-C7-O8 153°", "relative_energy_kcal_per_mol": 1.17}
{"conformer": "3", "shape": "O5-C6-C7-O8 17°", "relative_energy_kcal_per_mol": 1.51}
{"conformer": "4", "shape": "O5-C6-C7-O8 12°", "relative_energy_kcal_per_mol": 2.39}

**C#C[C@@H]1CO[C@H](C=O)C1**

{"conformer": "1", "shape": "O5-C6-C7-O8 -174°", "relative_energy_kcal_per_mol": 0.00}
{"conformer": "2", "shape": "O5-C6-C7-O8 147°", "relative_energy_kcal_per_mol": 0.15}
{"conformer": "3", "shape": "O5-C6-C7-O8 -149°", "relative_energy_kcal_per_mol": 0.37}
{"conformer": "4", "shape": "O5-C6-C7-O8 -9°", "relative_energy_kcal_per_mol": 1.55}

**C[C@@H]1C[C@@H]2[C@H](NC(=O)c3cnncn3)[C@@H]2[C@H](Cl)C1**

{"conformer": "1", "shape": "C4-C5-N6-C7 80°; C5-N6-C7-O8 -4°; N6-C7-C9-C10 -180°", "relative_energy_kcal_per_mol": 0.00}
{"conformer": "2", "shape": "C4-C5-N6-C7 -172°; C5-N6-C7-O8 -4°; N6-C7-C9-C10 179°", "relative_energy_kcal_per_mol": 2.83}
{"conformer": "3", "shape": "C4-C5-N6-C7 68°; C5-N6-C7-O8 -174°; N6-C7-C9-C10 -151°", "relative_energy_kcal_per_mol": 5.75}
{"conformer": "4", "shape": "C4-C5-N6-C7 96°; C5-N6-C7-O8 167°; N6-C7-C9-C10 155°", "relative_energy_kcal_per_mol": 7.17}